## Electron affinities of radicals (computed, gas phase, 298.15 K, ±0.02 eV)

{"radical": "CP(C)[CH]C(=O)OC(=O)CN", "anion": "CP(C)[CH-]C(=O)OC(=O)CN", "electron_affinity_ev": 2.729}
{"radical": "CP(C)CC(=O)OC(=O)[CH]N", "anion": "CP(C)CC(=O)OC(=O)[CH-]N", "electron_affinity_ev": 1.775}
{"radical": "CP(C)CC(=O)OC(=O)C[NH]", "anion": "CP(C)CC(=O)OC(=O)C[NH-]", "electron_affinity_ev": 1.372}
{"radical": "[O]C(=O)CC(=O)SCc1ccco1", "anion": "O=C([O-])CC(=O)SCc1ccco1", "electron_affinity_ev": 3.926}
{"radical": "O=C(O)[CH]C(=O)SCc1ccco1", "anion": "O=C(O)[CH-]C(=O)SCc1ccco1", "electron_affinity_ev": 3.529}
{"radical": "CC([N]S(=O)(=O)CS(=O)(=O)c1cccnn1)c1ccccc1", "anion": "CC([N-]S(=O)(=O)CS(=O)(=O)c1cccnn1)c1ccccc1", "electron_affinity_ev": 3.753}
{"radical": "CC(NS(=O)(=O)[CH]S(=O)(=O)c1cccnn1)c1ccccc1", "anion": "CC(NS(=O)(=O)[CH-]S(=O)(=O)c1cccnn1)c1ccccc1", "electron_affinity_ev": 3.729}
{"radical": "[C]#CC1CCC(C(C)C)C1", "anion": "[C-]#CC1CCC(C(C)C)C1", "electron_affinity_ev": 2.962}
{"radical": "O=C([CH]C(F)(F)F)Nc1cccc(Br)c1", "anion": "O=C([CH-]C(F)(F)F)Nc1cccc(Br)c1", "electron_affinity_ev": 3.016}
{"radical": "O=C(CC(F)(F)F)[N]c1cccc(Br)c1", "anion": "O=C(CC(F)(F)F)[N-]c1cccc(Br)c1", "electron_affinity_ev": 3.458}
{"radical": "O=C([N]CCl)OCBr", "anion": "O=C([N-]CCl)OCBr", "electron_affinity_ev": 3.756}
{"radical": "CC(C[NH])c1ccc(C(F)(F)F)cc1", "anion": "CC(C[NH-])c1ccc(C(F)(F)F)cc1", "electron_affinity_ev": 1.274}
{"radical": "C=CC(=O)C=CC([O])C(C)(C)C", "anion": "C=CC(=O)C=CC([O-])C(C)(C)C", "electron_affinity_ev": 2.666}